## Computed conformers (gas phase, atoms numbered as in the SMILES, hydrogens last, ±0.4 kJ/mol)

### C=Cc1cccc(CCC[C@@H]2[C@@H]3C[C@H](N(C)C)S[C@H]23)c1N(C)C

{"conformer": "1", "shape": "C1-C2-C3-C4 -28°; C6-C7-C8-C9 77°; C7-C8-C9-C10 67°; C8-C9-C10-C11 -178°; C9-C10-C11-C12 155°", "relative_energy_kj_per_mol": 0.0}
{"conformer": "2", "shape": "C1-C2-C3-C4 -34°; C6-C7-C8-C9 104°; C7-C8-C9-C10 -59°; C8-C9-C10-C11 -63°; C9-C10-C11-C12 -75°", "relative_energy_kj_per_mol": 7.4}
{"conformer": "3", "shape": "C1-C2-C3-C4 -31°; C6-C7-C8-C9 -78°; C7-C8-C9-C10 -177°; C8-C9-C10-C11 -60°; C9-C10-C11-C12 -75°", "relative_energy_kj_per_mol": 8.5}
{"conformer": "4", "shape": "C1-C2-C3-C4 33°; C6-C7-C8-C9 -63°; C7-C8-C9-C10 -67°; C8-C9-C10-C11 74°; C9-C10-C11-C12 146°", "relative_energy_kj_per_mol": 9.3}
{"conformer": "5", "shape": "C1-C2-C3-C4 -33°; C6-C7-C8-C9 10°; C7-C8-C9-C10 178°; C8-C9-C10-C11 70°; C9-C10-C11-C12 -91°", "relative_energy_kj_per_mol": 11.8}

### CC#CCSSCC1CC1

{"conformer": "1", "shape": "C3-C4-S5-S6 -73°; C4-S5-S6-C7 85°; S5-S6-C7-C8 59°; S6-C7-C8-C9 -93°", "relative_energy_kj_per_mol": 0.0}
{"conformer": "2", "shape": "C3-C4-S5-S6 178°; C4-S5-S6-C7 -91°; S5-S6-C7-C8 71°; S6-C7-C8-C9 -161°", "relative_energy_kj_per_mol": 0.8}
{"conformer": "3", "shape": "C3-C4-S5-S6 66°; C4-S5-S6-C7 -90°; S5-S6-C7-C8 -175°; S6-C7-C8-C9 -148°", "relative_energy_kj_per_mol": 1.0}
{"conformer": "4", "shape": "C3-C4-S5-S6 70°; C4-S5-S6-C7 -89°; S5-S6-C7-C8 -64°; S6-C7-C8-C9 -150°", "relative_energy_kj_per_mol": 1.1}
{"conformer": "5", "shape": "C3-C4-S5-S6 -179°; C4-S5-S6-C7 92°; S5-S6-C7-C8 -61°; S6-C7-C8-C9 -76°", "relative_energy_kj_per_mol": 2.4}

### CC(=O)Nc1ccc(-c2ccc(C)cc2)s1

{"conformer": "1", "shape": "C1-C2-N4-C5 -177°; C2-N4-C5-C6 179°; C7-C8-C9-C10 26°", "relative_energy_kj_per_mol": 0.0}
{"conformer": "2", "shape": "C1-C2-N4-C5 -179°; C2-N4-C5-C6 -1°; C7-C8-C9-C10 153°", "relative_energy_kj_per_mol": 4.4}
{"conformer": "3", "shape": "C1-C2-N4-C5 4°; C2-N4-C5-C6 -88°; C7-C8-C9-C10 -27°", "relative_energy_kj_per_mol": 6.6}